Computed tautomers (gas phase, 298.15 K, from a machine-learned potential, ±1.5 kJ/mol)

tautomer A: tautomer B | ΔH (A to B) (kJ/mol) | ΔG (A to B) (kJ/mol) | B at equilibrium (%)
CCNC(=O)CC=O: CCN=C(O)CC=O | 60 | 61 | <1
CCNC(=O)CC=O: CCNC(O)=CC=O | 14 | 19 | <1
CCNC(=O)CC=O: CCNC(=O)C=CO | -10 | -7 | 93
CCNC(=O)CC=O: CCN=C(O)C=CO | 50 | 54 | <1
Oc1ccnc(O)n1: O=c1cc[nH]c(O)n1 | 28 | 26 | <1
Oc1ccnc(O)n1: O=C1CC=NC(=O)N1 | 21 | 16 | <1
Oc1ccnc(O)n1: O=C1N=CCC(O)=N1 | 86 | 82 | <1
Oc1ccnc(O)n1: O=c1cc[nH]c(=O)[nH]1 (uracil) | -46 | -47 | >99